Computed bond strengths (isolated molecules, 298.15 K, ±0.02 eV)

N=CCC=O

bond: radicals formed; bond dissociation enthalpy (eV)
- C-C: [CH2]C=N + [CH]=O; 3.129
- C-C: [CH]=N + [CH2]C=O; 3.522
- C-H: N=C[CH]C=O + [H]; 3.727
- C-H: N=CC[C]=O + [H]; 3.874
- N-H: [N]=CCC=O + [H]; 3.922
- C-H: N=[C]CC=O + [H]; 4.158

CCCC(C)OC(=O)CS

- C-S: [CH2]C(=O)OC(C)CCC + [SH]; 3.007
- C-H: CCCC(C)OC(=O)[CH]S + [H]; 3.661
- C-C: CCCC(C)O[C]=O + [CH2]S; 3.677
- S-H: CCCC(C)OC(=O)C[S] + [H]; 3.793
- C-C: [CH2]CC + C[CH]OC(=O)CS; 3.878
- C-C: [CH3] + [CH2]CC(C)OC(=O)CS; 3.884
- C-C: [CH2]C + [CH2]C(C)OC(=O)CS; 3.901
- C-C: CCC[CH]OC(=O)CS + [CH3]; 3.920
- C-O: C[CH]CCC + [O]C(=O)CS; 3.967
- C-H: C[CH]CC(C)OC(=O)CS + [H]; 4.282
- C-H: CCC[C](C)OC(=O)CS + [H]; 4.328
- C-H: CC[CH]C(C)OC(=O)CS + [H]; 4.337
- C-O: CCCC(C)[O] + O=[C]CS; 4.367
- C-H: [CH2]CCC(C)OC(=O)CS + [H]; 4.384
- C-H: [CH2]C(CCC)OC(=O)CS + [H]; 4.464

CS(=O)(=O)C1CCC=CC1Oc1ccccc1

- C-O: CS(=O)(=O)C1[CH]C=CCC1 + [O]c1ccccc1; 2.274
- C-S: [CH3] + O=[S](=O)C1CCC=CC1Oc1ccccc1; 3.116
- C-S: C[S](=O)=O + [CH]1CCC=CC1Oc1ccccc1; 3.172
- C-H: CS(=O)(=O)C1CCC=C[C]1Oc1ccccc1 + [H]; 3.575
- C-H: CS(=O)(=O)C1C[CH]C=CC1Oc1ccccc1 + [H]; 3.659
- C-H: CS(=O)(=O)[C]1CCC=CC1Oc1ccccc1 + [H]; 4.280
- C-H: CS(=O)(=O)C1[CH]CC=CC1Oc1ccccc1 + [H]; 4.297
- C-O: CS(=O)(=O)C1CCC=CC1[O] + [c]1ccccc1; 4.433
- C-H: [CH2]S(=O)(=O)C1CCC=CC1Oc1ccccc1 + [H]; 4.537
- C-H: CS(=O)(=O)C1CC[C]=CC1Oc1ccccc1 + [H]; 4.763
- C-H: CS(=O)(=O)C1CCC=[C]C1Oc1ccccc1 + [H]; 4.804
- C-H: CS(=O)(=O)C1CCC=CC1Oc1[c]cccc1 + [H]; 4.876
- C-H: CS(=O)(=O)C1CCC=CC1Oc1c[c]ccc1 + [H]; 4.890
- C-H: CS(=O)(=O)C1CCC=CC1Oc1cc[c]cc1 + [H]; 4.937

C[Si](C)(C)C=CC1CC1CF

- C-Si: [CH3] + C[Si](C)C=CC1CC1CF; 3.957
- C-H: C[Si](C)(C)C=C[C]1CC1CF + [H]; 4.130
- C-H: C[Si](C)(C)C=CC1CC1[CH]F + [H]; 4.270
- C-C: C[Si](C)(C)C=CC1[CH]C1 + [CH2]F; 4.350
- C-H: [CH2][Si](C)(C)C=CC1CC1CF + [H]; 4.394
- C-H: C[Si](C)(C)[C]=CC1CC1CF + [H]; 4.443
- C-Si: C[Si](C)C + [CH]=CC1CC1CF; 4.472
- C-H: C[Si](C)(C)C=[C]C1CC1CF + [H]; 4.551
- C-H: C[Si](C)(C)C=CC1C[C]1CF + [H]; 4.634
- C-C: [CH]=C[Si](C)(C)C + FCC1[CH]C1; 4.662
- C-H: C[Si](C)(C)C=CC1[CH]C1CF + [H]; 4.707
- C-F: [CH2]C1CC1C=C[Si](C)(C)C + [F]; 4.745

CS(=O)(=O)c1c(S)cccc1-c1ccccc1

- C-S: [CH3] + O=[S](=O)c1c(S)cccc1-c1ccccc1; 2.970
- C-S: C[S](=O)=O + Sc1[c]c(-c2ccccc2)ccc1; 3.264
- S-H: CS(=O)(=O)c1c([S])cccc1-c1ccccc1 + [H]; 3.657
- C-S: CS(=O)(=O)c1[c]cccc1-c1ccccc1 + [SH]; 3.678
- C-H: [CH2]S(=O)(=O)c1c(S)cccc1-c1ccccc1 + [H]; 4.464
- C-C: CS(=O)(=O)c1[c]cccc1S + [c]1ccccc1; 4.858
- C-H: CS(=O)(=O)c1c(S)cccc1-c1[c]cccc1 + [H]; 4.883
- C-H: CS(=O)(=O)c1c(S)cccc1-c1c[c]ccc1 + [H]; 4.886
- C-H: CS(=O)(=O)c1c(S)c[c]cc1-c1ccccc1 + [H]; 4.895
- C-H: CS(=O)(=O)c1c(S)cccc1-c1cc[c]cc1 + [H]; 4.898
- C-H: CS(=O)(=O)c1c(S)[c]ccc1-c1ccccc1 + [H]; 4.907
- C-H: CS(=O)(=O)c1c(-c2ccccc2)[c]ccc1S + [H]; 4.930

OCC1C=CC(O)C=C1

- C-C: [CH2]O + OC1C=C[CH]C=C1; 2.726
- C-O: OCC1C=C[CH]C=C1 + [OH]; 3.095
- C-H: OCC1C=C[C](O)C=C1 + [H]; 3.145
- C-H: OC[C]1C=CC(O)C=C1 + [H]; 3.293
- C-H: O[CH]C1C=CC(O)C=C1 + [H]; 4.124
- C-O: [OH] + [CH2]C1C=CC(O)C=C1; 4.146
- O-H: [O]CC1C=CC(O)C=C1 + [H]; 4.580
- O-H: [O]C1C=CC(CO)C=C1 + [H]; 4.630
- C-H: OCC1[C]=CC(O)C=C1 + [H]; 4.752
- C-H: OCC1C=[C]C(O)C=C1 + [H]; 4.817